Conformers of OB(O)C1=C[C@H](C(F)(F)F)C1, computed (gas phase, atoms numbered as in the SMILES, hydrogens last, ±0.4 kJ/mol):

conformer: shape | energy above the lowest (kJ/mol)
- 1: H12-O1-B2-O3 1°; O1-B2-O3-H13 -179°; O1-B2-C4-C5 -178°; C5-C6-C7-F8 69° | 0.0
- 2: H12-O1-B2-O3 -180°; O1-B2-O3-H13 180°; O1-B2-C4-C5 -1°; C5-C6-C7-F8 -170° | 9.4
- 3: H12-O1-B2-O3 0°; O1-B2-O3-H13 1°; O1-B2-C4-C5 1°; C5-C6-C7-F8 -170° | 10.8